Calculated enthalpies of isomers of C16H23N3O (gas phase, 298.15 K, ±1.3 kJ/mol):

isomer	ΔH relative to the lowest isomer listed (kJ/mol)
c1cc2c(c(OC[C@]34CC[C@@H]3NCNC4)c1)CCNC2	57.2
c1cc2c(c(OC[C@]34CC[C@H]3NCNC4)c1)CCNC2	0.0